Distorted molecules, computed positions (Å) and forces (eV/Å, ±0.009). Atoms in the order of the SMILES, hydrogens last

## O=C[C@H]1C(=O)N[C@H]1[C@@H]1CO1

Energy above the relaxed shape: 1.187 eV

atom x y z Fx Fy Fz
O1 1.789 0.755 1.346 -2.079 1.564 19.124
C2 1.902 0.669 0.293 2.090 -1.506 -17.589
C3 0.803 0.900 -0.699 -0.326 -0.007 -0.887
C4 0.536 -0.245 -1.708 0.084 0.186 0.061
O5 1.212 -0.895 -2.456 -0.018 -0.048 -0.032
N6 -0.793 -0.236 -1.396 -0.112 -0.049 0.026
C7 -0.687 0.725 -0.298 0.038 0.014 -0.038
C8 -0.983 0.129 1.050 -0.006 -0.021 -0.060
C9 -0.776 -1.286 1.328 -0.009 -0.006 0.008
O10 -2.091 -0.778 1.049 0.032 0.007 0.037
H11 2.873 0.406 -0.157 0.357 -0.116 -0.679
H12 1.008 1.830 -1.234 -0.016 -0.007 -0.002
H13 -1.527 -0.894 -1.603 -0.004 -0.004 0.002
H14 -1.298 1.614 -0.452 -0.009 -0.014 0.005
H15 -0.966 0.821 1.882 -0.014 0.014 0.027
H16 -0.615 -1.597 2.351 -0.010 -0.006 0.003
H17 -0.368 -1.931 0.561 0.000 -0.001 -0.009

## O=C1N[C@H](c2ccccc2)[C@@H]1C1CCC1

Energy above the relaxed shape: 5.466 eV

atom x y z Fx Fy Fz
O1 1.572 -3.415 0.214 -5.084 5.193 0.217
C2 0.578 -2.484 0.311 5.151 -7.179 0.517
N3 -0.626 -2.402 -0.259 2.035 -10.152 -8.876
C4 -1.133 -1.404 0.324 -5.321 4.834 8.439
C5 -1.608 -0.235 -0.356 -1.121 5.676 2.330
C6 -2.234 0.993 0.319 0.467 -3.866 0.726
C7 -2.653 2.145 -0.343 1.320 -0.664 0.995
C8 -2.315 2.260 -1.675 -0.496 -0.549 -0.560
C9 -1.691 1.114 -2.248 -1.646 8.195 -5.842
C10 -1.276 0.096 -1.599 3.527 -8.607 -2.829
C11 0.176 -1.468 1.279 1.164 6.588 -3.531
C12 0.999 -0.060 1.066 1.368 -3.136 2.293
C13 2.427 -0.180 1.693 0.575 0.430 0.601
C14 2.975 0.837 0.576 -1.467 -2.014 1.748
C15 1.740 0.330 -0.176 -1.278 1.632 -1.823
H16 -1.050 -3.135 -1.011 1.396 2.598 2.178
H17 -1.998 -1.632 1.043 0.685 -0.263 -0.659
H18 -2.395 0.813 1.400 -0.142 0.577 -0.649
H19 -3.005 2.978 0.240 -0.374 0.040 0.023
H20 -2.618 3.184 -2.222 0.541 -1.149 0.164
H21 -1.462 1.333 -3.354 -0.126 -1.025 1.726
H22 -0.717 -0.853 -2.328 -1.436 2.907 2.247
H23 0.011 -1.584 2.282 -0.255 -0.943 2.308
H24 0.500 0.786 1.496 -0.618 0.211 0.253
H25 2.867 -1.205 1.581 -0.453 0.909 -0.274
H26 2.528 0.091 2.735 0.067 0.151 0.352
H27 3.095 1.884 0.848 -0.835 -0.038 0.032
H28 3.887 0.529 0.216 2.063 -0.710 -1.053
H29 1.219 1.164 -0.616 -0.252 0.022 -1.073
H30 1.833 -0.507 -0.873 0.544 0.331 0.019

## O=C(CS)OC(=O)CCl

Energy above the relaxed shape: 4.211 eV

atom x y z Fx Fy Fz
O1 -0.958 0.934 -0.035 -3.475 14.476 1.449
C2 -0.749 -0.113 -0.132 4.591 -14.491 -0.797
C3 -0.981 -1.028 -1.248 0.818 -3.507 -3.994
S4 -2.355 -0.535 -2.335 1.108 3.376 -0.514
O5 0.048 -0.847 0.816 -4.239 -2.636 -5.783
C6 0.658 -0.205 1.697 4.303 7.365 -11.343
O7 0.655 -0.566 2.705 0.490 -4.412 16.654
C8 1.607 0.980 1.129 -1.654 -0.614 6.915
Cl9 2.499 0.576 -0.162 1.533 -0.565 -3.921
H10 -1.277 -2.157 -1.066 0.772 2.400 0.454
H11 0.054 -1.180 -1.961 -2.606 0.774 2.313
H12 -1.900 0.969 -2.624 -0.929 -3.348 0.674
H13 2.363 1.066 1.998 -1.521 0.367 -1.106
H14 0.862 1.771 1.186 0.809 0.815 -1.001